Calculated positions (Å) and forces (eV/Å, ±0.009), a distorted molecule. Atoms in the order of the SMILES, hydrogens last

**N#Cc1ccc(N(F)C(=O)O)cc1**

Energy above the relaxed shape: 0.854 eV

atom x y z Fx Fy Fz
N1 3.570 -3.321 -0.263 -6.127 6.019 0.923
C2 2.666 -2.433 -0.127 9.953 -9.782 -1.494
C3 1.733 -1.514 0.013 -3.305 3.216 0.492
C4 2.085 -0.169 0.110 -0.188 0.436 0.052
C5 1.106 0.802 0.252 0.083 -0.022 -0.011
C6 -0.233 0.420 0.296 -0.033 0.074 0.012
N7 -1.241 1.402 0.472 0.062 -0.037 0.001
F8 -0.696 2.656 0.684 0.000 0.004 0.003
C9 -2.391 1.450 -0.312 -0.029 0.031 -0.013
O10 -2.901 0.467 -0.775 -0.008 -0.038 -0.010
O11 -2.866 2.692 -0.406 -0.014 0.009 -0.003
C12 -0.598 -0.924 0.222 -0.015 -0.109 -0.007
C13 0.388 -1.884 0.072 -0.436 0.206 0.044
H14 3.125 0.116 0.071 0.012 -0.016 -0.003
H15 1.380 1.840 0.326 -0.004 0.018 0.004
H16 -3.689 2.615 -0.904 0.018 -0.001 0.013
H17 -1.635 -1.208 0.275 0.006 0.004 -0.002
H18 0.116 -2.927 0.007 0.026 -0.015 -0.002